Calculated positions (Å) and forces (eV/Å, ±0.009), one bond to hydrogen stretched or pressed. Atoms in the order of the SMILES, hydrogens last

molecule                                bond    relaxed length (Å)  length (Å)  force on H, away from its neighbour (eV/Å)  energy above the relaxed shape (eV)
O=[N+]([O-])[C@H]1C=CCC[C@@H]1c1ccccc1  C6–H18  1.083               1.192       -2.766                                      0.167

O=[N+]([O-])[C@H]1C=CCC[C@@H]1c1ccccc1

atom x y z Fx Fy Fz
O1 -2.833 -0.474 0.263 -0.017 0.012 0.009
N2 -1.994 -1.348 0.116 0.022 0.036 -0.041
O3 -2.042 -2.462 0.613 -0.006 -0.039 0.018
C4 -0.815 -1.048 -0.782 -0.009 0.033 0.013
C5 -1.289 -1.140 -2.203 -0.068 -0.065 -0.127
C6 -0.896 -0.277 -3.139 -0.880 -0.238 -2.370
C7 0.050 0.856 -2.874 -0.025 0.011 -0.122
C8 0.760 0.701 -1.535 -0.028 -0.020 0.013
C9 -0.238 0.321 -0.439 0.006 -0.007 0.030
C10 0.353 0.336 0.949 0.009 -0.009 -0.029
C11 1.516 -0.376 1.246 0.012 0.009 0.024
C12 2.043 -0.367 2.532 0.006 -0.012 -0.010
C13 1.413 0.353 3.541 -0.027 0.022 0.007
C14 0.251 1.062 3.256 0.010 -0.009 -0.007
C15 -0.274 1.050 1.968 -0.007 0.009 0.024
H16 -0.112 -1.845 -0.545 0.010 -0.007 -0.005
H17 -1.960 -1.955 -2.444 0.014 0.007 0.008
H18 -1.315 -0.402 -4.248 0.964 0.280 2.577
H19 0.779 0.917 -3.684 -0.006 0.002 0.014
H20 -0.509 1.796 -2.897 0.003 -0.005 0.000
H21 1.262 1.626 -1.256 0.003 0.002 -0.010
H22 1.529 -0.071 -1.616 0.003 -0.003 0.003
H23 -1.067 1.031 -0.470 0.009 -0.006 -0.001
H24 2.019 -0.942 0.473 -0.002 -0.006 -0.008
H25 2.944 -0.925 2.748 -0.004 0.005 -0.008
H26 1.822 0.360 4.541 0.003 -0.004 0.001
H27 -0.249 1.620 4.035 0.002 -0.002 0.001
H28 -1.186 1.591 1.751 0.001 0.001 -0.001